## Enthalpies of homolysis (computed, gas phase, 298.15 K, ±2 kJ/mol)

### O=C(O)C1NC1c1ccco1

{"bond": "C-O", "radicals_formed": "O=[C]C1NC1c1ccco1 + [OH]", "enthalpy_of_homolysis_kj_per_mol": 463}
{"bond": "C-C", "radicals_formed": "O=[C]O + [CH]1NC1c1ccco1", "enthalpy_of_homolysis_kj_per_mol": 414}
{"bond": "C-C", "radicals_formed": "O=C(O)C1[CH]N1 + [c]1ccco1", "enthalpy_of_homolysis_kj_per_mol": 494}
{"bond": "O-H", "radicals_formed": "[O]C(=O)C1NC1c1ccco1 + [H]", "enthalpy_of_homolysis_kj_per_mol": 466}
{"bond": "C-H", "radicals_formed": "O=C(O)[C]1NC1c1ccco1 + [H]", "enthalpy_of_homolysis_kj_per_mol": 431}
{"bond": "N-H", "radicals_formed": "O=C(O)C1[N]C1c1ccco1 + [H]", "enthalpy_of_homolysis_kj_per_mol": 414}
{"bond": "C-H", "radicals_formed": "O=C(O)C1N[C]1c1ccco1 + [H]", "enthalpy_of_homolysis_kj_per_mol": 412}
{"bond": "C-H", "radicals_formed": "O=C(O)C1NC1c1[c]cco1 + [H]", "enthalpy_of_homolysis_kj_per_mol": 507}
{"bond": "C-H", "radicals_formed": "O=C(O)C1NC1c1c[c]co1 + [H]", "enthalpy_of_homolysis_kj_per_mol": 502}
{"bond": "C-H", "radicals_formed": "O=C(O)C1NC1c1cc[c]o1 + [H]", "enthalpy_of_homolysis_kj_per_mol": 502}

### CC(=O)Nc1cccc(CCN)c1

{"bond": "C-C", "radicals_formed": "[CH3] + NCCc1cccc(N[C]=O)c1", "enthalpy_of_homolysis_kj_per_mol": 367}
{"bond": "C-N", "radicals_formed": "C[C]=O + [NH]c1cccc(CCN)c1", "enthalpy_of_homolysis_kj_per_mol": 347}
{"bond": "C-N", "radicals_formed": "CC([NH])=O + NCCc1c[c]ccc1", "enthalpy_of_homolysis_kj_per_mol": 459}
{"bond": "C-C", "radicals_formed": "CC(=O)Nc1c[c]ccc1 + [CH2]CN", "enthalpy_of_homolysis_kj_per_mol": 436}
{"bond": "C-C", "radicals_formed": "[CH2]c1cccc(NC(C)=O)c1 + [CH2]N", "enthalpy_of_homolysis_kj_per_mol": 299}
{"bond": "C-N", "radicals_formed": "[CH2]Cc1cccc(NC(C)=O)c1 + [NH2]", "enthalpy_of_homolysis_kj_per_mol": 364}
{"bond": "C-H", "radicals_formed": "[CH2]C(=O)Nc1cccc(CCN)c1 + [H]", "enthalpy_of_homolysis_kj_per_mol": 412}
{"bond": "N-H", "radicals_formed": "CC(=O)[N]c1cccc(CCN)c1 + [H]", "enthalpy_of_homolysis_kj_per_mol": 402}
{"bond": "C-H", "radicals_formed": "CC(=O)Nc1[c]ccc(CCN)c1 + [H]", "enthalpy_of_homolysis_kj_per_mol": 474}
{"bond": "C-H", "radicals_formed": "CC(=O)Nc1c[c]cc(CCN)c1 + [H]", "enthalpy_of_homolysis_kj_per_mol": 470}
{"bond": "C-H", "radicals_formed": "CC(=O)Nc1cc[c]c(CCN)c1 + [H]", "enthalpy_of_homolysis_kj_per_mol": 474}
{"bond": "C-H", "radicals_formed": "CC(=O)Nc1cccc([CH]CN)c1 + [H]", "enthalpy_of_homolysis_kj_per_mol": 375}
{"bond": "C-H", "radicals_formed": "CC(=O)Nc1cccc(C[CH]N)c1 + [H]", "enthalpy_of_homolysis_kj_per_mol": 386}
{"bond": "N-H", "radicals_formed": "CC(=O)Nc1cccc(CC[NH])c1 + [H]", "enthalpy_of_homolysis_kj_per_mol": 421}
{"bond": "C-H", "radicals_formed": "CC(=O)Nc1[c]c(CCN)ccc1 + [H]", "enthalpy_of_homolysis_kj_per_mol": 473}

### C=CCNS(=O)(=O)CO

{"bond": "C-C", "radicals_formed": "[CH]=C + [CH2]NS(=O)(=O)CO", "enthalpy_of_homolysis_kj_per_mol": 400}
{"bond": "C-N", "radicals_formed": "[CH2]C=C + [NH]S(=O)(=O)CO", "enthalpy_of_homolysis_kj_per_mol": 317}
{"bond": "N-S", "radicals_formed": "C=CC[NH] + O=[S](=O)CO", "enthalpy_of_homolysis_kj_per_mol": 314}
{"bond": "C-S", "radicals_formed": "C=CCN[S](=O)=O + [CH2]O", "enthalpy_of_homolysis_kj_per_mol": 297}
{"bond": "C-O", "radicals_formed": "[CH2]S(=O)(=O)NCC=C + [OH]", "enthalpy_of_homolysis_kj_per_mol": 403}
{"bond": "C-H", "radicals_formed": "[CH]=CCNS(=O)(=O)CO + [H]", "enthalpy_of_homolysis_kj_per_mol": 467}
{"bond": "C-H", "radicals_formed": "C=[C]CNS(=O)(=O)CO + [H]", "enthalpy_of_homolysis_kj_per_mol": 461}
{"bond": "C-H", "radicals_formed": "C=C[CH]NS(=O)(=O)CO + [H]", "enthalpy_of_homolysis_kj_per_mol": 338}
{"bond": "N-H", "radicals_formed": "C=CC[N]S(=O)(=O)CO + [H]", "enthalpy_of_homolysis_kj_per_mol": 428}
{"bond": "C-H", "radicals_formed": "C=CCNS(=O)(=O)[CH]O + [H]", "enthalpy_of_homolysis_kj_per_mol": 395}
{"bond": "O-H", "radicals_formed": "C=CCNS(=O)(=O)C[O] + [H]", "enthalpy_of_homolysis_kj_per_mol": 457}

### O=Cc1cc2ccc(C(=O)O)cc2o1

{"bond": "C-C", "radicals_formed": "[CH]=O + O=C(O)c1ccc2c[c]oc2c1", "enthalpy_of_homolysis_kj_per_mol": 438}
{"bond": "C-C", "radicals_formed": "O=Cc1cc2cc[c]cc2o1 + O=[C]O", "enthalpy_of_homolysis_kj_per_mol": 448}
{"bond": "C-O", "radicals_formed": "O=[C]c1ccc2cc(C=O)oc2c1 + [OH]", "enthalpy_of_homolysis_kj_per_mol": 459}
{"bond": "C-H", "radicals_formed": "O=[C]c1cc2ccc(C(=O)O)cc2o1 + [H]", "enthalpy_of_homolysis_kj_per_mol": 384}
{"bond": "C-H", "radicals_formed": "O=Cc1[c]c2ccc(C(=O)O)cc2o1 + [H]", "enthalpy_of_homolysis_kj_per_mol": 507}
{"bond": "C-H", "radicals_formed": "O=Cc1cc2[c]cc(C(=O)O)cc2o1 + [H]", "enthalpy_of_homolysis_kj_per_mol": 478}
{"bond": "C-H", "radicals_formed": "O=Cc1cc2c[c]c(C(=O)O)cc2o1 + [H]", "enthalpy_of_homolysis_kj_per_mol": 479}
{"bond": "O-H", "radicals_formed": "[O]C(=O)c1ccc2cc(C=O)oc2c1 + [H]", "enthalpy_of_homolysis_kj_per_mol": 460}
{"bond": "C-H", "radicals_formed": "O=Cc1cc2ccc(C(=O)O)[c]c2o1 + [H]", "enthalpy_of_homolysis_kj_per_mol": 487}